Enthalpies of isomers, computed (gas phase, 298.15 K)

C6H11BrO (±0.4 kcal/mol)

isomer,ΔH relative to the lowest isomer listed (kcal/mol)
Br[C@@H]1CCCCCO1,11.5
OC[C@@H](Br)C1CCC1,24.5
C[C@@H]1CCC[C@]1(O)Br,0.0

C11H15NO (±0.2 kcal/mol)

isomer,ΔH relative to the lowest isomer listed (kcal/mol)
Cc1cccc(C(C)C)c1/C=N\O,0.2
Cc1cccc(C(C)C)c1/C=N/O,0.0

C13H17NO (±0.2 kcal/mol)

isomer,ΔH relative to the lowest isomer listed (kcal/mol)
CC(C)(C)c1cccc(/C=C/C(N)=O)c1,0.0
CC(C)(C)c1cccc(/C=C\C(N)=O)c1,3.4

C6H8N2 (±0.4 kcal/mol)

isomer,ΔH relative to the lowest isomer listed (kcal/mol)
Cc1ccncc1N,6.2
C=Cc1nc(C)c[nH]1,15.8
Cc1ccc(N)nc1,1.2
Nc1ccc(N)cc1,4.3
Cc1cncc(N)c1,7.3
c1c[nH]c(C2CC2)n1,26.8
Cc1cnccc1N,3.8
C=Cc1c[nH]c(C)n1,15.1
Nc1ccccc1N,1.7
c1nc(C2CC2)c[nH]1,29.7
Nc1cccc(N)c1,1.9
Cc1ccnc(N)c1,0.0

C9H17FN2OS (±0.2 kcal/mol)

isomer,ΔH relative to the lowest isomer listed (kcal/mol)
CO[C@@]1(NN)C[C@@H](F)[C@@H]2CCC[C@H]2S1,0.0
CO[C@@]1(NN)C[C@@H](F)[C@H]2CCC[C@H]2S1,1.2
CO[C@@]1(NN)C[C@@H](F)[C@@H]2CCC[C@@H]2S1,1.1
CO[C@@]1(NN)C[C@@H](F)[C@H]2CCC[C@@H]2S1,2.3

C13H19NO (±0.7 kcal/mol)

isomer,ΔH relative to the lowest isomer listed (kcal/mol)
Cc1ccc(C[C@@](N)(O)C2CCC2)cc1,29.2
CC(C)(C)/C=C/OCc1ccc(N)cc1,35.6
CCO[C@@]1(NC)CCCc2ccccc21,24.7
CC(=O)Nc1cc(CC(C)C)ccc1C,0.0

C13H21NO2 (±0.3 kcal/mol)

isomer,ΔH relative to the lowest isomer listed (kcal/mol)
COC(=O)[C@@H]1C[C@@H]2CC[C@@]23CCCC[C@H]3N1,0.6
COC(=O)[C@@H]1C[C@@H]2CC[C@]23CCCC[C@H]3N1,29.7
COC(=O)[C@@H]1C[C@H]2CC[C@@]23CCCC[C@@H]3N1,29.1
COC(=O)[C@@H]1C[C@@H]2CC[C@@]23CCCC[C@@H]3N1,0.0

C3H7NOSi (±0.3 kcal/mol)

isomer,ΔH relative to the lowest isomer listed (kcal/mol)
C#CCO[SiH2]N,21.9
C=NC(=O)C[SiH3],37.4
CCO[SiH2]C#N,0.0
C#C[SiH2]OCN,33.1
CC(=O)/N=C\[SiH3],39.1
[SiH3]C1=NCCO1,39.5
N#CCCO[SiH3],13.3
N#CCOC[SiH3],51.2